Heats of reaction (calculated, isolated molecules, 298.15 K, ±0.04 eV)

reaction	type	heat of reaction (eV)	ΔG (eV)
CC(C)c1cc(C(C)(C)C)nc(C(F)(F)F)c1 + ClCl -> CC(C)c1cc(C(F)(F)F)nc(C(C)(C)C)c1Cl + Cl	chlorination of the aromatic ring	-1.026	-0.982
CC(C)c1cc(C(C)(C)C)nc(C(F)(F)F)c1 + C -> CC + CC(C)c1cc(C(C)C)nc(C(F)(F)F)c1	exchange of groups with methane	0.188	0.114
CC(C)c1cc(C(C)(C)C)nc(C(F)(F)F)c1 + ClCl -> CC(C)c1cc(C(F)(F)F)nc(C(C)(C)CCl)c1 + Cl	chlorination of a saturated carbon	-1.270	-1.232
CC(C)c1cc(C(C)(C)C)nc(C(F)(F)F)c1 + O[N+](=O)[O-] -> CC(C)c1cc(C(F)(F)F)nc(C(C)(C)C)c1[N+](=O)[O-] + O	nitration of the aromatic ring with nitric acid	-0.918	-0.840